Bond lengths and angles (calculated, gas phase, atoms numbered as in the SMILES, hydrogens last)

**COC(=O)CC1CC1**

| bond | length (Å) |
| --- | --- |
| C1-O2 | 1.431 |
| O2-C3 | 1.346 |
| C3=O4 | 1.203 |
| C3-C5 | 1.507 |
| C5-C6 | 1.500 |
| C6-C7 | 1.499 |
| C7-C8 | 1.506 |
| C8-C6 | 1.501 |

| angle | value (degrees) |
| --- | --- |
| C1-O2-C3 | 114.4 |
| O2-C3-O4 | 123.3 |
| O2-C3-C5 | 110.9 |
| O4-C3-C5 | 125.8 |
| C3-C5-C6 | 112.7 |
| C5-C6-C7 | 119.0 |
| C5-C6-C8 | 118.8 |
| C7-C6-C8 | 60.3 |
| C6-C7-C8 | 59.9 |
| C7-C8-C6 | 59.8 |

**CN[C@@H](CCO)[C@@H]1CCCS[C@H]1OCS(N)(=O)=O**

| bond | length (Å) |
| --- | --- |
| C1-N2 | 1.454 |
| N2-C3 | 1.462 |
| C3-C4 | 1.527 |
| C4-C5 | 1.518 |
| C5-O6 | 1.429 |
| C3-C7 | 1.547 |
| C7-C8 | 1.528 |
| C8-C9 | 1.534 |
| C9-C10 | 1.532 |
| C10-S11 | 1.807 |
| S11-C12 | 1.818 |
| C12-O13 | 1.426 |
| O13-C14 | 1.390 |
| C14-S15 | 1.803 |
| S15-N16 | 1.633 |
| S15=O17 | 1.433 |
| S15=O18 | 1.429 |
| C12-C7 | 1.528 |

| angle | value (degrees) |
| --- | --- |
| C1-N2-C3 | 117.2 |
| N2-C3-C4 | 110.2 |
| N2-C3-C7 | 115.7 |
| C4-C3-C7 | 113.0 |
| C3-C4-C5 | 112.1 |
| C4-C5-O6 | 112.0 |
| C3-C7-C8 | 116.7 |
| C3-C7-C12 | 107.9 |
| C8-C7-C12 | 110.1 |
| C7-C8-C9 | 110.8 |
| C8-C9-C10 | 112.6 |
| C9-C10-S11 | 111.3 |
| C10-S11-C12 | 97.3 |
| S11-C12-O13 | 112.6 |

**CN[C@@H](CCO)[C@H]1CCCS[C@@H]1OCS(N)(=O)=O**

| bond | length (Å) |
| --- | --- |
| C1-N2 | 1.457 |
| N2-C3 | 1.458 |
| C3-C4 | 1.525 |
| C4-C5 | 1.521 |
| C5-O6 | 1.431 |
| C3-C7 | 1.563 |
| C7-C8 | 1.529 |
| C8-C9 | 1.524 |
| C9-C10 | 1.519 |
| C10-S11 | 1.807 |
| S11-C12 | 1.824 |
| C12-O13 | 1.419 |
| O13-C14 | 1.398 |
| C14-S15 | 1.793 |
| S15-N16 | 1.619 |
| S15=O17 | 1.434 |
| S15=O18 | 1.428 |
| C12-C7 | 1.521 |

| angle | value (degrees) |
| --- | --- |
| C1-N2-C3 | 115.0 |
| N2-C3-C4 | 110.2 |
| N2-C3-C7 | 118.2 |
| C4-C3-C7 | 110.2 |
| C3-C4-C5 | 112.5 |
| C4-C5-O6 | 111.9 |
| C3-C7-C8 | 113.7 |
| C3-C7-C12 | 108.6 |
| C8-C7-C12 | 113.1 |
| C7-C8-C9 | 114.1 |
| C8-C9-C10 | 111.7 |
| C9-C10-S11 | 111.3 |
| C10-S11-C12 | 98.0 |
| S11-C12-O13 | 106.1 |

**COc1ccc(COC(=S)CCl)cc1**

| bond | length (Å) |
| --- | --- |
| C1-O2 | 1.414 |
| O2-C3 | 1.358 |
| C3:C4 | 1.398 |
| C4:C5 | 1.381 |
| C5:C6 | 1.399 |
| C6-C7 | 1.497 |
| C7-O8 | 1.446 |
| O8-C9 | 1.326 |
| C9=S10 | 1.627 |
| C9-C11 | 1.504 |
| C11-Cl12 | 1.784 |
| C6:C13 | 1.386 |
| C13:C14 | 1.395 |
| C14:C3 | 1.391 |

| angle | value (degrees) |
| --- | --- |
| C1-O2-C3 | 116.9 |
| O2-C3-C4 | 115.6 |
| O2-C3-C14 | 124.4 |
| C4-C3-C14 | 119.9 |
| C3-C4-C5 | 120.0 |
| C4-C5-C6 | 120.7 |
| C5-C6-C7 | 120.2 |
| C5-C6-C13 | 118.8 |
| C7-C6-C13 | 121.0 |
| C6-C7-O8 | 111.2 |
| C7-O8-C9 | 118.7 |
| O8-C9-S10 | 127.3 |
| O8-C9-C11 | 109.7 |
| S10-C9-C11 | 122.9 |

**c1nnc2cc(OC[C@@H](N[C@@H]3CCNC3)n3nccn3)ccc2n1**

| bond | length (Å) |
| --- | --- |
| C1:N2 | 1.357 |
| N2:N3 | 1.304 |
| N3:C4 | 1.358 |
| C4:C5 | 1.417 |
| C5:C6 | 1.370 |
| C6-O7 | 1.351 |
| O7-C8 | 1.415 |
| C8-C9 | 1.517 |
| C9-N10 | 1.417 |
| N10-C11 | 1.459 |
| C11-C12 | 1.539 |
| C12-C13 | 1.539 |
| C13-N14 | 1.477 |
| N14-C15 | 1.462 |
| C9-N16 | 1.481 |
| N16:N17 | 1.324 |
| N17:C18 | 1.336 |
| C18:C19 | 1.396 |
| C19:N20 | 1.336 |
| C6:C21 | 1.426 |
| C21:C22 | 1.362 |
| C22:C23 | 1.419 |
| C23:N24 | 1.348 |
| N24:C1 | 1.315 |
| C23:C4 | 1.411 |
| C15-C11 | 1.521 |
| N20:N16 | 1.321 |

| angle | value (degrees) |
| --- | --- |
| N2-C1-N24 | 127.3 |
| C1-N2-N3 | 118.6 |
| N2-N3-C4 | 118.6 |
| N3-C4-C5 | 118.2 |
| N3-C4-C23 | 120.8 |
| C5-C4-C23 | 121.1 |
| C4-C5-C6 | 118.4 |
| C5-C6-O7 | 125.1 |
| C5-C6-C21 | 120.9 |
| O7-C6-C21 | 113.9 |
| C6-O7-C8 | 117.0 |
| O7-C8-C9 | 107.5 |
| C8-C9-N10 | 111.2 |
| C8-C9-N16 | 108.7 |

**c1nnc2cc(OC[C@@H](N[C@H]3CCNC3)n3nccn3)ccc2n1**

| bond | length (Å) |
| --- | --- |
| C1:N2 | 1.358 |
| N2:N3 | 1.304 |
| N3:C4 | 1.358 |
| C4:C5 | 1.417 |
| C5:C6 | 1.370 |
| C6-O7 | 1.355 |
| O7-C8 | 1.416 |
| C8-C9 | 1.524 |
| C9-N10 | 1.426 |
| N10-C11 | 1.457 |
| C11-C12 | 1.543 |
| C12-C13 | 1.536 |
| C13-N14 | 1.463 |
| N14-C15 | 1.455 |
| C9-N16 | 1.470 |
| N16:N17 | 1.322 |
| N17:C18 | 1.335 |
| C18:C19 | 1.397 |
| C19:N20 | 1.335 |
| C6:C21 | 1.426 |
| C21:C22 | 1.362 |
| C22:C23 | 1.419 |
| C23:N24 | 1.348 |
| N24:C1 | 1.315 |
| C23:C4 | 1.411 |
| C15-C11 | 1.535 |
| N20:N16 | 1.322 |

| angle | value (degrees) |
| --- | --- |
| N2-C1-N24 | 127.3 |
| C1-N2-N3 | 118.6 |
| N2-N3-C4 | 118.6 |
| N3-C4-C5 | 118.1 |
| N3-C4-C23 | 120.8 |
| C5-C4-C23 | 121.1 |
| C4-C5-C6 | 118.5 |
| C5-C6-O7 | 125.7 |
| C5-C6-C21 | 120.7 |
| O7-C6-C21 | 113.5 |
| C6-O7-C8 | 117.9 |
| O7-C8-C9 | 111.9 |
| C8-C9-N10 | 108.8 |
| C8-C9-N16 | 108.4 |